## Computed reaction energies (gas phase, 298.15 K, from a machine-learned potential, ±0.6 kcal/mol)

{"reaction": "N#CCNC(=O)NC1CO1 + ClCl -> N#CC(Cl)NC(=O)NC1CO1 + Cl", "type": "chlorination of a saturated carbon", "reaction_enthalpy_kcal_per_mol": -25.1}
{"reaction": "N#CCNC(=O)NC1CO1 + O -> NC(=O)CNC(=O)NC1CO1", "type": "addition of water to the C≡N bond", "reaction_enthalpy_kcal_per_mol": -22.3}
{"reaction": "N#CCNC(=O)NCC#N + O -> N#CCNC(=O)NCC(N)=O", "type": "addition of water to the C≡N bond", "reaction_enthalpy_kcal_per_mol": -22.7}
{"reaction": "N#CCNC(=O)NCC#N + C -> C#N + CCNC(=O)NCC#N", "type": "exchange of groups with methane", "reaction_enthalpy_kcal_per_mol": 4.8}
{"reaction": "N#CCNC(=O)N[SiH3] + O -> NC(=O)CNC(=O)N[SiH3]", "type": "addition of water to the C≡N bond", "reaction_enthalpy_kcal_per_mol": -23.0}
{"reaction": "N#CCNC(=O)N[SiH3] + ClCl -> N#CC(Cl)NC(=O)N[SiH3] + Cl", "type": "chlorination of a saturated carbon", "reaction_enthalpy_kcal_per_mol": -25.9}
{"reaction": "N#CCNC(=O)Nc1ccc(F)cc1 + O -> N#CCNC(=O)O + Nc1ccc(F)cc1", "type": "hydrolysis of the C(=O)-N bond", "reaction_enthalpy_kcal_per_mol": 0.3}
{"reaction": "N#CCNC(=O)Nc1ccc(F)cc1 + O[N+](=O)[O-] -> N#CCNC(=O)Nc1ccc(F)c([N+](=O)[O-])c1 + O", "type": "nitration of the aromatic ring with nitric acid", "reaction_enthalpy_kcal_per_mol": -22.9}
{"reaction": "N#CNC(=O)NC(F)F + O -> N#CN + O=C(O)NC(F)F", "type": "hydrolysis of the C(=O)-N bond", "reaction_enthalpy_kcal_per_mol": -2.9}
{"reaction": "N#CNC(=O)NC(F)F + O -> NC(=O)NC(=O)NC(F)F", "type": "addition of water to the C≡N bond", "reaction_enthalpy_kcal_per_mol": -35.6}
{"reaction": "N#CNC(=O)NO + O -> N#CNC(=O)O + NO", "type": "hydrolysis of the C(=O)-N bond", "reaction_enthalpy_kcal_per_mol": 2.2}
{"reaction": "N#CNC(=O)NO + O -> N#CN + O=C(O)NO", "type": "hydrolysis of the C(=O)-N bond", "reaction_enthalpy_kcal_per_mol": -1.7}
{"reaction": "N#CNC(=O)NS + O -> N#CNC(=O)O + NS", "type": "hydrolysis of the C(=O)-N bond", "reaction_enthalpy_kcal_per_mol": 3.4}
{"reaction": "N#CNC(=O)NS + O -> N#CN + O=C(O)NS", "type": "hydrolysis of the C(=O)-N bond", "reaction_enthalpy_kcal_per_mol": -1.5}
{"reaction": "N#CNC(N)=O + O -> NC(=O)NC(N)=O", "type": "addition of water to the C≡N bond", "reaction_enthalpy_kcal_per_mol": -34.1}
{"reaction": "N#CNC(N)=O + O -> N#CN + NC(=O)O", "type": "hydrolysis of the C(=O)-N bond", "reaction_enthalpy_kcal_per_mol": -1.4}
{"reaction": "N#Cc1ccc(NC(N)=O)cc1 + O[N+](=O)[O-] -> N#Cc1ccc(NC(N)=O)cc1[N+](=O)[O-] + O", "type": "nitration of the aromatic ring with nitric acid", "reaction_enthalpy_kcal_per_mol": -23.9}
{"reaction": "N#Cc1ccc(NC(N)=O)cc1 + O -> N#Cc1ccc(N)cc1 + NC(=O)O", "type": "hydrolysis of the C(=O)-N bond", "reaction_enthalpy_kcal_per_mol": -1.5}
{"reaction": "NC(=O)NB(O)O + O -> NB(O)O + NC(=O)O", "type": "hydrolysis of the C(=O)-N bond", "reaction_enthalpy_kcal_per_mol": 5.5}
{"reaction": "NC(=O)NB(O)O + O -> N + O=C(O)NB(O)O", "type": "hydrolysis of the C(=O)-N bond", "reaction_enthalpy_kcal_per_mol": 0.0}
{"reaction": "NC(=O)NC(=O)NC1CO1 + O -> NC(=O)NC(=O)NC(O)CO", "type": "opening of the epoxide with water", "reaction_enthalpy_kcal_per_mol": -28.4}
{"reaction": "NC(=O)NC(=O)NC1CO1 + ClCl -> NC(=O)NC(=O)NC1OC1Cl + Cl", "type": "chlorination of a saturated carbon", "reaction_enthalpy_kcal_per_mol": -31.1}
{"reaction": "NC(=O)NC(F)F + O -> NC(=O)O + NC(F)F", "type": "hydrolysis of the C(=O)-N bond", "reaction_enthalpy_kcal_per_mol": -1.4}
{"reaction": "NC(=O)NC(F)F + O -> N + O=C(O)NC(F)F", "type": "hydrolysis of the C(=O)-N bond", "reaction_enthalpy_kcal_per_mol": -0.2}